# Reaction enthalpies from bond strengths (calculated, gas phase, 298.15 K, bond dissociation enthalpies in kcal/mol, ±0.5 kcal/mol)

CC(=O)NCC=NCC(C)C + Br -> CC(=O)Br + CC(C)CN=CCN; broken C-N in CC(=O)NCC=NCC(C)C 98.3, Br-H in Br 87.2; formed C-Br in CC(=O)Br 69.3, N-H in CC(C)CN=CCN 100.1; ΔH 185.5 - 169.4 = 16.1 kcal/mol

CC(=O)NCC=NCCO + O -> OCO + CN=CCNC(C)=O; broken C-C in CC(=O)NCC=NCCO 76.8, O-H in O 118.6; formed C-O in OCO 98.7, C-H in CN=CCNC(C)=O 89.8; ΔH 195.4 - 188.5 = 6.9 kcal/mol